## Bonds broken and formed (calculated, isolated molecules, 298.15 K, bond dissociation enthalpies in kcal/mol, from a machine-learned potential, ±0.4 kcal/mol)

CC(O)(O)C#N + Br (hydrogen bromide) → N#CC(O)(O)CBr + [H][H] (hydrogen): ΔH 16.1 kcal/mol
  broken: C-H in CC(O)(O)C#N 104.2, Br-H in Br (hydrogen bromide) 87.2
  formed: C-Br in N#CC(O)(O)CBr 71.2, H-H in [H][H] (hydrogen) 104.1